**Calculated tautomers (gas phase, 298.15 K, machine-learned potential, ±0.02 eV)**

| tautomer A | tautomer B | ΔH (A to B) (eV) | ΔG (A to B) (eV) | B at equilibrium (%) |
| --- | --- | --- | --- | --- |
| CC(=O)NC1CCN(OC(C)=O)C1 | CC(=O)ON1CCC(N=C(C)O)C1 | 0.517 | 0.576 | <1 |
| CC(=O)NC1CCN(OC(C)=O)C1 | C=C(O)NC1CCN(OC(=C)O)C1 | 2.045 | 2.130 | <1 |
| CC(=O)NC1CCN(OC(C)=O)C1 | C=C(O)ON1CCC(NC(C)=O)C1 | 0.954 | 0.996 | <1 |
| CC(=O)NC1CCN(OC(C)=O)C1 | C=C(O)NC1CCN(OC(C)=O)C1 | 1.115 | 1.171 | <1 |
| CC(=O)NC1CCN([N+](=O)[O-])C1 | CC(O)=NC1CCN([N+](=O)[O-])C1 | 0.513 | 0.545 | <1 |
| CC(=O)NC1CCN([N+](=O)[O-])C1 | C=C(O)NC1CCN([N+](=O)[O-])C1 | 1.062 | 1.104 | <1 |
| CC(=O)NC1CCN(c2ccccc2)C1 | C=C(O)NC1CCN(c2ccccc2)C1 | 1.064 | 1.104 | <1 |
| CC(=O)NC1CCN(c2ccccc2)C1 | CC(O)=NC1CCN(c2ccccc2)C1 | 0.555 | 0.621 | <1 |
| CC(=O)NN1CCC(Br)C1 | C=C(O)NN1CCC(Br)C1 | 0.994 | 1.020 | <1 |
| CC(=O)NN1CCC(Br)C1 | CC(O)=NN1CCC(Br)C1 | 0.198 | 0.224 | <1 |